## Calculated reaction enthalpies from bond strengths (isolated molecules, 298.15 K, bond dissociation enthalpies in kJ/mol, from a machine-learned potential, ±2 kJ/mol)

O=C1CC(C2CC2)CN1Br + ammonia, N → aminocyclopropane, NC1CC1 + O=C1CCCN1Br; broken C-C in O=C1CC(C2CC2)CN1Br 410.3, N-H in ammonia, N 448.6; formed C-N in aminocyclopropane, NC1CC1 400.2, C-H in O=C1CCCN1Br 413.7; ΔH 858.9 - 813.9 = 45.0 kJ/mol